**Geometry (computed, gas phase, Å, at the energy minimum)**

CC(=O)[C@H](C=O)/C=C/F, C6H7FO2:

Rotational constants (GHz): 2.251, 0.965, 0.765

16
C6H7FO2
C 0.5358 -1.1676 1.1118
C 0.7925 -0.4861 -1.2698
H -0.8678 2.5371 1.8122
H -1.0510 -0.5820 -0.1534
H 1.7824 -0.0538 -1.3166
O -0.1631 -1.6604 1.9599
O 1.0310 1.8321 0.2643
C 0.0677 1.1416 0.4969
H -1.9675 1.7072 0.6864
F 1.0158 -1.3224 -3.4272
H -0.6716 -1.6102 -2.3601
H -1.3409 0.8287 2.0712
C -0.0056 -0.3031 -0.0205
C 0.3064 -1.1535 -2.3050
C -1.0954 1.5913 1.3316
H 1.6312 -1.2990 1.1180

CC(=O)[C@H](C=O)/C=C\F, C6H7FO2:

Rotational constants (GHz): 2.416, 1.072, 0.903

16
C6H7FO2
H -1.2391 2.2122 -0.7999
H 1.0497 0.5193 -0.3193
C -0.8464 0.7382 0.6868
H -0.1209 -1.7585 1.3303
C 0.1666 -0.0896 -0.1008
F 2.6283 -1.4734 -0.4632
H 0.2459 -1.1472 -2.0459
H -0.0715 2.7042 0.4257
H 2.0580 -2.8621 0.8942
C -1.0082 2.1690 0.2634
H -1.8019 2.6343 0.8387
C 0.5748 -1.3366 0.6212
C -0.4080 -0.4788 -1.4608
C 1.7251 -1.9575 0.4112
O -1.4790 -0.1209 -1.8773
O -1.4733 0.2473 1.5955